Calculated geometry (gas phase, Å, at the energy minimum):

30
C9H18FNS
H 0.4262 -0.1251 2.1657
C -0.0944 0.2566 0.0283
F 0.4747 1.8244 1.8296
H -0.5521 -1.5833 -2.0703
C 0.9932 0.3698 -1.0722
S -1.4502 1.4614 -0.2201
H 1.1099 -2.2710 -0.2336
H -0.2325 -3.2123 0.4099
H 0.6519 -2.1050 1.4542
H 0.0051 2.9001 -1.5274
N 2.0579 0.3614 0.9652
H -1.4066 3.7048 -0.8436
H 1.2481 -0.6214 -1.4391
C -0.6072 2.9969 -0.6335
H 2.6973 0.7092 1.6653
H -2.7336 -0.5727 0.7978
H -2.0721 -0.7974 -1.6385
C 2.2076 0.9552 -0.3630
C -0.7609 -1.1635 0.0633
H -2.2744 -2.2357 1.1546
H 2.1691 2.0490 -0.3416
C 0.7040 0.5209 1.3383
H -1.5750 -0.9093 2.0801
C 0.2613 -2.2406 0.4471
H -0.0141 3.3598 0.1989
C -1.3317 -1.5240 -1.3111
H 0.6620 0.9596 -1.9223
H 3.1485 0.6479 -0.8143
H -1.8103 -2.5023 -1.2536
C -1.9019 -1.2131 1.0857

Structure: CS[C@@]1(C(C)(C)C)CCN[C@H]1F

37
C12H24S
H -2.3747 -2.8541 -0.8012
H 1.7028 -1.4617 0.9022
H 0.0656 4.3731 -1.4567
H -1.5586 -2.7194 2.0097
H 1.6011 3.7285 -0.8619
S -0.3291 2.4406 -0.1865
H -0.0761 -1.7790 1.9637
C -0.8287 -2.2592 1.3412
H -3.4210 -2.3287 0.5222
H 1.2547 -0.6645 -2.6556
H 0.8081 2.9849 -2.2681
C 0.7600 -0.1507 -0.6099
H -2.8180 -0.5175 1.9880
C 0.6447 3.4640 -1.3075
C 2.1165 1.5915 0.8410
H 1.6255 -2.1171 -0.7227
C -1.5332 -1.2618 0.4231
H 1.2250 0.0631 2.1808
C 1.0591 1.0365 1.7459
H 2.9938 0.9892 0.6602
H 2.2951 2.6552 0.8764
H -2.6341 0.5986 0.6312
H -0.5368 -1.6033 -1.4323
C 1.1690 0.2318 -2.0398
C -2.1073 -0.1192 1.2612
C 1.7785 -1.2027 -0.1490
C -2.7139 -1.9857 -0.2343
H -0.3475 -3.0553 0.7712
H -1.3364 0.4159 1.8099
H 0.4261 0.8828 -2.4981
H 2.7965 -0.8667 -0.3452
C -0.6586 -0.7577 -0.7461
C 0.8053 1.1181 0.2589
H 0.5226 1.7330 2.3716
H 2.1338 0.7415 -2.0425
H -1.2650 -0.0230 -1.2834
H -3.2449 -1.3210 -0.9175

Structure: CSC1(C(C)(C)CC(C)(C)C)CC1

48
C13H28BNO3S2
H -0.3067 1.5176 1.7646
H 4.0436 0.7386 0.4384
H -4.3295 1.8386 1.1141
C -2.1013 -1.3395 -0.6523
H 1.2164 -2.4390 1.6400
C 0.4013 -1.8458 1.2261
C -3.5929 1.1228 0.7445
H -0.1553 -2.4895 0.5512
H -2.2849 2.4955 1.7051
H -0.8677 -2.9086 -1.1256
C -0.9942 0.9161 1.1704
C -1.0856 -0.2762 -1.0904
C -2.2162 1.7950 0.8715
B 2.5457 1.5015 1.3827
H 1.2701 -1.6662 -1.3018
H 2.1943 -0.1775 -1.1916
H 2.5929 -0.5953 1.9356
H 1.1722 2.4741 -2.9292
C -4.0258 0.7472 -0.6753
O 4.2874 -1.0070 -0.1242
C 1.8692 -1.0513 -0.6255
C 0.9744 -0.5918 0.5441
O 3.7441 1.6055 0.7463
H 3.3277 -2.5895 -1.0345
S 0.5858 1.8624 -0.7659
H -0.2460 -1.5888 2.0618
O 2.0301 2.6141 1.9943
C 0.6854 1.5791 -2.5460
H 3.0274 -2.3675 0.6777
H 2.5722 3.3853 1.8149
N -1.8219 -2.6220 -1.2937
H -3.6627 0.2538 1.4030
C -0.1761 0.3448 -0.0110
H -5.1025 0.8788 -0.7853
H -2.0229 2.4105 -0.0095
H -2.1324 -1.4047 0.4373
C 3.1279 -1.8402 -0.2679
H -0.2956 1.4943 -3.0058
H 4.6774 -0.8924 -0.9925
H -0.4983 -0.7006 -1.9044
H -2.4254 -3.3444 -0.9208
S -3.7950 -0.9627 -1.2109
H 1.2897 0.7148 -2.8107
H 1.1882 0.2279 2.5263
H -1.3101 0.0942 1.8163
C 1.8140 0.1158 1.6391
H -3.5553 1.4197 -1.3949
H -1.6332 0.5526 -1.5355

Structure: CS[C@@]1([C@@](C)(CCO)CB(O)O)CCCCS[C@@H](N)C1